**Heats of reaction (computed, gas phase, 298.15 K, machine-learned potential, ±0.7 kcal/mol)**

reaction                                                                                                 type                                                   reaction enthalpy (kcal/mol)  ΔG (kcal/mol)
CN(CCO)C(=O)CC(N)=O + O (water) → CN(CCO)C(=O)CC(=O)O + N (ammonia)                                      hydrolysis of the C(=O)-N bond                         4.0                           3.1
CN(CCO)C(=O)CC(N)=O + ClCl (chlorine) → CN(CC(O)Cl)C(=O)CC(N)=O + Cl (hydrogen chloride)                 chlorination of a saturated carbon                     -34.1                         -33.4
CN(CCO)C(=O)CC(N)=O → CN(CC=O)C(=O)CC(N)=O + [H][H] (hydrogen)                                           loss of hydrogen from the alcohol                      20.7                          10.9
CN(CCO)C(=O)CC(N)=O + C (methane) → CC(=O)N(C)CCO + CC(N)=O (acetamide)                                  exchange of groups with methane                        5.3                           0.6
CN(CCO)C(=O)CC1CC1 + C (methane) → CCO (ethanol) + CN(C)C(=O)CC1CC1                                      exchange of groups with methane                        6.4                           3.1
CN(CCO)C(=O)CC1CC1 + [H][H] (hydrogen) → CCCCC(=O)N(C)CCO                                                opening of the three-membered ring with hydrogen       -37.0                         -29.2
CN(CCO)C(=O)CC1CC1 → C=CN(C)C(=O)CC1CC1 + O (water)                                                      loss of water                                          5.5                           -5.7
CN(CCO)C(=O)CC1CC1 → CN(CC=O)C(=O)CC1CC1 + [H][H] (hydrogen)                                             loss of hydrogen from the alcohol                      19.2                          10.5
CN(CCO)C(=O)CC=O + O (water) → CNCCO + O=CCC(=O)O                                                        hydrolysis of the C(=O)-N bond                         7.3                           4.4
CN(CCO)C(=O)CC=O + NO (hydroxylamine) → CN(CCO)C(=O)CC=NO + O (water)                                    oxime formation                                        -13.6                         -13.0
CN(CCO)C(=O)CC=O + C#N (hydrogen cyanide) → CN(CCO)C(=O)CC(O)C#N                                         addition of hydrogen cyanide to the carbonyl group     -15.9                         -5.2
CN(CCO)C(=O)CC=O + OO (hydrogen peroxide) → CN(CCO)C(=O)CC(=O)O + O (water)                              oxidation of the C(=O)-H group with hydrogen peroxide  -89.2                         -88.5
CN(CCO)C(=O)CCN + ClCl (chlorine) → NCCC(=O)N(CCl)CCO + Cl (hydrogen chloride)                           chlorination of a saturated carbon                     -28.2                         -28.8
CN(CCO)C(=O)CCN → C=CN(C)C(=O)CCN + O (water)                                                            loss of water                                          8.2                           -3.7
CN(CCO)C(=O)CCN → CN(CC=O)C(=O)CCN + [H][H] (hydrogen)                                                   loss of hydrogen from the alcohol                      20.7                          10.7
CN(CCO)C(=O)CCN + C (methane) → CCC(=O)N(C)CCO + CN (methylamine)                                        exchange of groups with methane                        8.7                           5.3
CN(CCO)C(=O)CCc1ccccc1 + O[N+](=O)[O-] (nitric acid) → CN(CCO)C(=O)CCc1cccc([N+](=O)[O-])c1 + O (water)  nitration of the aromatic ring with nitric acid        -31.0                         -29.1
CN(CCO)C(=O)CCc1ccccc1 + C (methane) → CCO (ethanol) + CN(C)C(=O)CCc1ccccc1                              exchange of groups with methane                        6.8                           3.5
CN(CCO)C(=O)CCc1ccccc1 + O (water) → CNCCO + O=C(O)CCc1ccccc1                                            hydrolysis of the C(=O)-N bond                         7.0                           4.8
CN(CCO)C(=O)CCc1ccccc1 + C (methane) → CC(=O)N(C)CCO + CCc1ccccc1 (ethylbenzene)                         exchange of groups with methane                        4.4                           0.8
CN(CCO)C(=O)CO → C=CN(C)C(=O)CO + O (water)                                                              loss of water                                          5.4                           -5.4
CN(CCO)C(=O)CO + ClCl (chlorine) → CN(C(=O)CO)C(Cl)CO + Cl (hydrogen chloride)                           chlorination of a saturated carbon                     -29.2                         -28.5
CN(CCO)C(=O)CO + C (methane) → CCO (ethanol) + CN(C)C(=O)CO                                              exchange of groups with methane                        5.3                           2.3
CN(CCO)C(=O)CO + C (methane) → CCO (ethanol) + CN(C=O)CCO                                                exchange of groups with methane                        8.0                           5.8